Bond strengths (calculated, gas phase, 298.15 K, some bonds left out, from a machine-learned potential, ±0.02 eV):

C#Cc1nc(C)nn1C

bond	radicals formed	bond dissociation enthalpy (eV)
C-C	[C]#C + Cc1n[c]n(C)n1	6.245
C-C	C#Cc1n[c]nn1C + [CH3]	4.872
C-N	C#CC1=NC(C)=N[N]1 + [CH3]	3.873
C-H	[C]#Cc1nc(C)nn1C + [H]	5.665
C-H	C#Cc1nc([CH2])nn1C + [H]	4.044

CSc1cccc(-c2ccccc2)c1

bond	radicals formed	bond dissociation enthalpy (eV)
C-S	[CH3] + [S]c1cccc(-c2ccccc2)c1	2.923
C-S	C[S] + [c]1cccc(-c2ccccc2)c1	3.747
C-C	CSc1c[c]ccc1 + [c]1ccccc1	5.112
C-H	[CH2]Sc1cccc(-c2ccccc2)c1 + [H]	4.072
C-H	CSc1[c]ccc(-c2ccccc2)c1 + [H]	4.880
C-H	CSc1c[c]cc(-c2ccccc2)c1 + [H]	4.877
C-H	CSc1cc[c]c(-c2ccccc2)c1 + [H]	4.913
C-H	CSc1cccc(-c2[c]cccc2)c1 + [H]	4.872
C-H	CSc1cccc(-c2c[c]ccc2)c1 + [H]	4.880
C-H	CSc1cccc(-c2cc[c]cc2)c1 + [H]	4.898
C-H	CSc1[c]c(-c2ccccc2)ccc1 + [H]	4.854